Proton affinities (calculated, isolated molecules, 298.15 K, from a machine-learned potential, ±0.5 kcal/mol)

ON=Cc1ccccc1:

ion formed	atom	proton affinity (kcal/mol)
O[NH+]=Cc1ccccc1	N	207.7
[OH2+]N=Cc1ccccc1	O	181.9

ON=Cc1ccco1:

ion formed	atom	proton affinity (kcal/mol)
O[NH+]=Cc1ccco1	N	209.8
[OH2+]N=Cc1ccco1	O	185.1